Reaction energies, computed (gas phase, 298.15 K, ±0.04 eV)

reaction,type,heat of reaction (eV),Gibbs energy of reaction (eV)
O=CC(CO)NC(=O)c1ccccc1 + hydrogen ([H][H]) = O=C(NC(CO)CO)c1ccccc1,reverse of the loss of hydrogen from the alcohol,-0.772,-0.360
toluene (Cc1ccccc1) + O=CNC(CO)CO = O=C(NC(CO)CO)c1ccccc1 + methane (C),reverse of the exchange of groups with methane,-0.379,-0.199
CC(CO)NC(=O)c1ccccc1 + methanol (CO) = O=C(NC(CO)CO)c1ccccc1 + methane (C),reverse of the exchange of groups with methane,-0.320,-0.184
O=C(NC(CO)CO)c1ccccc1[N+](=O)[O-] + water (O) = O=C(NC(CO)CO)c1ccccc1 + nitric acid (O[N+](=O)[O-]),reverse of the nitration of the aromatic ring with nitric acid,1.084,1.013
O=C(NC(CO)CO)c1ccc(Cl)cc1 + hydrogen chloride (Cl) = O=C(NC(CO)CO)c1ccccc1 + chlorine (ClCl),reverse of the chlorination of the aromatic ring,1.240,1.244
O=C(NC(CO)C(O)Cl)c1ccccc1 + hydrogen chloride (Cl) = O=C(NC(CO)CO)c1ccccc1 + chlorine (ClCl),reverse of the chlorination of a saturated carbon,1.471,1.434
C=C(CO)NC(=O)c1ccccc1 + water (O) = O=C(NC(CO)CO)c1ccccc1,reverse of the loss of water,-0.353,0.158
O=C(NC(CO)CO)c1cccc([N+](=O)[O-])c1 + water (O) = O=C(NC(CO)CO)c1ccccc1 + nitric acid (O[N+](=O)[O-]),reverse of the nitration of the aromatic ring with nitric acid,1.279,1.250